# Bond dissociation enthalpies, calculated (gas phase, 298.15 K, machine-learned potential, ±0.019 eV)

## C#CN(NC)C1(F)CC1

bond	radicals formed	bond dissociation enthalpy (eV)
N-N	C#C[N]C1(F)CC1 + C[NH]	2.070
C-N	C#CN([NH])C1(F)CC1 + methyl radical ([CH3])	2.984
C-N	C#C[N]NC + F[C]1CC1	3.103
N-H	C#CN([N]C)C1(F)CC1 + hydrogen atom ([H])	3.570
C-H	C#CN(N[CH2])C1(F)CC1 + hydrogen atom ([H])	4.151
C-N	[C]#C + CN[N]C1(F)CC1	4.165
C-H	C#CN(NC)C1(F)[CH]C1 + hydrogen atom ([H])	4.775
C-H	[C]#CN(NC)C1(F)CC1 + hydrogen atom ([H])	5.032
C-F	C#CN(NC)[C]1CC1 + fluorine atom ([F])	5.126

## CCCN=C[SiH3]

bond	radicals formed	bond dissociation enthalpy (eV)
C-N	[CH2]CC + [N]=C[SiH3]	3.018
C-C	ethyl radical ([CH2]C) + [CH2]N=C[SiH3]	3.285
C-Si	[CH]=NCCC + [SiH3]	3.491
C-H	CC[CH]N=C[SiH3] + hydrogen atom ([H])	3.625
C-H	CCCN=[C][SiH3] + hydrogen atom ([H])	3.861
C-C	methyl radical ([CH3]) + [CH2]CN=C[SiH3]	3.909
Si-H	CCCN=C[SiH2] + hydrogen atom ([H])	3.909
C-H	C[CH]CN=C[SiH3] + hydrogen atom ([H])	4.315
C-H	[CH2]CCN=C[SiH3] + hydrogen atom ([H])	4.398

## CC(Br)CN

bond	radicals formed	bond dissociation enthalpy (eV)
C-Br	C[CH]CN + bromine atom ([Br])	3.158
C-C	C[CH]Br + [CH2]N	3.597
C-N	[CH2]C(C)Br + amino radical ([NH2])	3.671
C-H	CC(Br)[CH]N + hydrogen atom ([H])	3.783
C-C	methyl radical ([CH3]) + NC[CH]Br	3.916
C-H	C[C](Br)CN + hydrogen atom ([H])	4.249
C-H	[CH2]C(Br)CN + hydrogen atom ([H])	4.327
N-H	CC(Br)C[NH] + hydrogen atom ([H])	4.360

## C=COCCC#N

bond	radicals formed	bond dissociation enthalpy (eV)
C-O	C=C[O] + [CH2]CC#N	2.877
C-C	[CH2]OC=C + [CH2]C#N	3.536
C-H	C=COC[CH]C#N + hydrogen atom ([H])	4.093
C-H	C=CO[CH]CC#N + hydrogen atom ([H])	4.246
C-O	vinyl radical ([CH]=C) + N#CCC[O]	4.393
C-H	C=[C]OCCC#N + hydrogen atom ([H])	4.785
C-H	[CH]=COCCC#N + hydrogen atom ([H])	4.901
C-C	[CH2]COC=C + [C]#N	5.235